**Vibrations (calculated, gas phase, harmonic)**

CS(=O)(=O)C/C=C\c1cccc(CO)c1, C11H14O3S

Harmonic vibrations (cm^-1): 26, 37, 66, 100, 111, 129, 182, 206, 213, 222, 273, 315, 345, 375, 394, 408, 452, 469, 480, 500, 510, 567, 613, 666, 706, 720, 747, 771, 791, 821, 909, 916, 954, 962, 977, 985, 993, 995, 996, 1018, 1047, 1068, 1104, 1169, 1181, 1187, 1195, 1225, 1254, 1269, 1282, 1324, 1355, 1360, 1365, 1384, 1425, 1435, 1454, 1464, 1466, 1472, 1506, 1527, 1630, 1662, 1682, 3017, 3051, 3059, 3104, 3124, 3160, 3165, 3173, 3175, 3181, 3193, 3200, 3215, 3780
Zero-point energy: 616.1 kJ/mol
Entropy at 298.15 K (vibrations below 60 cm^-1 counted as 60): 506.4 J/(mol K)
Rotational constants (GHz): 0.872, 0.384, 0.291

O=C(O)CC(=O)C(=O)CC(F)F, C6H6F2O4

Harmonic vibrations (cm^-1): 23, 33, 48, 77, 97, 125, 137, 235, 275, 351, 362, 417, 468, 497, 548, 582, 595, 608, 663, 713, 825, 879, 915, 948, 1026, 1074, 1123, 1155, 1174, 1193, 1232, 1267, 1306, 1365, 1404, 1414, 1439, 1443, 1464, 1771, 1782, 1806, 3065, 3083, 3119, 3133, 3146, 3766
Zero-point energy: 324.0 kJ/mol
Entropy at 298.15 K (vibrations below 60 cm^-1 counted as 60): 464.9 J/(mol K)
Rotational constants (GHz): 1.904, 0.441, 0.419

C=C(C)C1=C[C@H](CCl)C1, C8H11Cl

Harmonic vibrations (cm^-1): 61, 74, 94, 170, 174, 207, 271, 341, 381, 445, 496, 540, 620, 718, 759, 803, 839, 908, 918, 923, 954, 982, 1015, 1029, 1068, 1082, 1111, 1155, 1207, 1211, 1226, 1272, 1294, 1363, 1385, 1418, 1443, 1478, 1488, 1493, 1502, 1631, 1687, 3036, 3057, 3067, 3080, 3098, 3114, 3132, 3142, 3146, 3193, 3238
Zero-point energy: 439.9 kJ/mol
Entropy at 298.15 K (vibrations below 60 cm^-1 counted as 60): 411.0 J/(mol K)
Rotational constants (GHz): 4.005, 0.573, 0.524

C=C[C@H](OC)O/C=C/Oc1ccccc1, C12H14O3

Harmonic vibrations (cm^-1): 26, 40, 48, 69, 92, 128, 145, 194, 209, 228, 241, 296, 345, 360, 373, 421, 466, 514, 543, 563, 594, 620, 643, 704, 741, 767, 821, 838, 851, 908, 941, 957, 963, 981, 990, 997, 1003, 1016, 1027, 1045, 1100, 1114, 1144, 1155, 1171, 1189, 1190, 1198, 1244, 1277, 1315, 1321, 1329, 1338, 1357, 1390, 1411, 1451, 1484, 1492, 1499, 1518, 1530, 1638, 1650, 1696, 1720, 3016, 3022, 3098, 3156, 3156, 3180, 3183, 3190, 3202, 3207, 3213, 3214, 3228, 3253
Zero-point energy: 621.7 kJ/mol
Entropy at 298.15 K (vibrations below 60 cm^-1 counted as 60): 509.2 J/(mol K)
Rotational constants (GHz): 1.225, 0.306, 0.274